Geometry of C#Cc1cscc1OC, C7H6OS, calculated (gas phase, Å, at the energy minimum)

Rotational constants (GHz): 1.684, 1.416, 0.773

15
C7H6OS
C -0.123 0.034 0.322
C 1.716 -0.150 -2.797
C 1.183 0.206 -0.248
H 1.928 -0.295 -3.827
H -2.701 0.465 0.630
C -2.391 -0.476 0.172
H -3.103 -0.763 -0.593
C 2.097 0.575 0.703
H -2.338 -1.253 0.937
O -1.144 -0.329 -0.480
C -0.153 0.273 1.668
H 3.145 0.769 0.548
C 1.474 0.014 -1.626
S 1.401 0.711 2.252
H -0.990 0.221 2.339